Calculated positions (Å), relaxed positions (Å), forces (eV/Å, ±0.009) and work on the way back, half of force times distance (eV), a distorted molecule. Atoms in the order of the SMILES, hydrogens last

CSC[C@@H](O)[SiH3]

atom  x (Å)   y (Å)   z (Å)   x0 (Å)  y0 (Å)  z0 (Å)  Fx (eV/Å)  Fy (eV/Å)  Fz (eV/Å)  work (eV)
C1    0.830   -2.506  -0.325  0.954   -2.384  -0.468  1.908      4.460      -5.127     0.757
S2    -0.646  -2.198  0.360   -0.644  -2.022  0.280   -3.065     2.597      0.999      0.186
C3    -0.396  -0.327  0.796   -0.343  -0.327  0.844   -3.870     -0.002     0.029      -0.102
C4    -0.387  0.744   -0.307  -0.270  0.674   -0.302  2.420      -1.728     -1.648     0.198
O5    -1.585  0.731   -1.140  -1.437  0.611   -1.113  1.522      -5.481     0.501      0.448
Si6   -0.045  2.513   0.224   -0.145  2.450   0.327   -4.385     -5.915     6.990      0.766
H7    1.163   -1.807  -1.371  1.154   -1.741  -1.321  -1.280     -1.631     2.735      0.020
H8    0.939   -3.417  -0.703  0.916   -3.415  -0.809  -0.005     -4.104     -1.356     0.068
H9    1.620   -2.329  0.272   1.748   -2.283  0.269   2.622      0.581      2.376      0.178
H10   0.572   -0.314  1.228   0.570   -0.309  1.442   0.511      0.154      1.326      0.142
H11   -1.409  -0.135  1.422   -1.186  -0.093  1.495   2.742      -0.405     -0.677     0.273
H12   0.825   0.385   -0.803  0.622   0.454   -0.903  -3.242     0.997      0.070      0.360
H13   -1.710  -0.424  -1.212  -1.626  -0.326  -1.250  0.148      4.753      0.047      0.238
H14   1.040   2.483   1.061   1.111   2.588   1.096   2.189      0.114      1.144      0.104
H15   -1.352  2.638   1.382   -1.290  2.728   1.215   1.846      0.277      -1.820     0.222
H16   -0.064  3.383   -0.649  -0.133  3.395   -0.802  -0.062     5.333      -5.589     0.462

Sum of the work: 4.318 eV. Energy above the relaxed shape: 4.672 eV